## Reaction energies, computed (isolated molecules, 298.15 K, machine-learned potential, ±0.6 kcal/mol)

| reaction | reaction enthalpy (kcal/mol) |
| --- | --- |
| N#CC=CC=CB(O)O + O (water) ⇌ N#CC(O)CC=CB(O)O | -1.1 |
| N#CC=CC=CB(O)O + BrBr (bromine) ⇌ N#CC(Br)C(Br)C=CB(O)O | -16.1 |
| N#CC=CC=CB(O)O + O (water) ⇌ NC(=O)C=CC=CB(O)O | -17.9 |
| N#CC=CC=CB(O)O + O (water) ⇌ N#CCC(O)C=CB(O)O | -5.0 |
| N#CC=CC=CB(O)O + [H][H] (hydrogen) ⇌ N#CC=CCCB(O)O | -23.6 |
| N#CC=CC=CB(O)O + Cl (hydrogen chloride) ⇌ N#CC=CCC(Cl)B(O)O | -9.1 |
| N#CC=CC=CB(O)O + C (methane) ⇌ C#N (hydrogen cyanide) + CC=CC=CB(O)O | 8.9 |
| N#CC=CC=CB(O)O + C (methane) ⇌ C=CC#N (acrylonitrile) + CC=CB(O)O | 9.3 |
| N#CC=CC=CC=O + OO (hydrogen peroxide) ⇌ N#CC=CC=CC(=O)O + O (water) | -86.8 |
| N#CC=CC=CC=O + C#N (hydrogen cyanide) ⇌ N#CC=CC=CC(O)C#N | -9.2 |
| N#CC=CC=CC=O + Br (hydrogen bromide) ⇌ N#CCC(Br)C=CC=O | -9.1 |
| N#CC=CC=CC=O + C (methane) ⇌ C=CC=O (acrolein) + CC=CC#N | 7.3 |
| N#CC=CC=CC=O + C=CC=C (1,3-butadiene) ⇌ N#CC=CC1CC=CCC1C=O | -33.8 |
| N#CC=CC=CC=O + CN (methylamine) ⇌ CN=CC=CC=CC#N + O (water) | -6.8 |
| N#CC=CC=CC=O + [H][H] (hydrogen) ⇌ N#CC=CC=CCO | -15.1 |
| N#CC=CC=CC=O + Cl (hydrogen chloride) ⇌ N#CCC(Cl)C=CC=O | -7.4 |
| N#CC=CC=CCN + BrBr (bromine) ⇌ N#CC(Br)C(Br)C=CCN | -15.8 |
| N#CC=CC=CCN + C (methane) ⇌ C=CC#N (acrylonitrile) + CC=CCN | 10.8 |
| N#CC=CC=CCN + C=CC=C (1,3-butadiene) ⇌ N#CC=CC1CC=CCC1CN | -35.2 |
| N#CC=CC=CCN + BrBr (bromine) ⇌ N#CC=CC(Br)C(Br)CN | -23.7 |
| N#CC=CC=CCN + C (methane) ⇌ CC=CC=CC#N + CN (methylamine) | 4.0 |
| N#CC=CC=CCN + Cl (hydrogen chloride) ⇌ N#CC=CC(Cl)CCN | -9.6 |
| N#CC=CC=CCN + C=CC=C (1,3-butadiene) ⇌ N#CC1CC=CCC1C=CCN | -34.1 |
| N#CC=CC=CN + C=CC=C (1,3-butadiene) ⇌ N#CC=CC1CC=CCC1N | -29.4 |
| N#CC=CC=CN + O (water) ⇌ N#CC=CC(O)CN | -0.3 |
| N#CC=CC=CN + O (water) ⇌ N#CC(O)CC=CN | 0.1 |
| N#CC=CC=CN + BrBr (bromine) ⇌ N#CC(Br)C(Br)C=CN | -15.0 |
| N#CC=CC=CN + C=CC=C (1,3-butadiene) ⇌ N#CC1CC=CCC1C=CN | -31.4 |
| N#CC=CC=CN + O (water) ⇌ NC=CC=CC(N)=O | -16.3 |
| N#CC=CC=CN + Cl (hydrogen chloride) ⇌ N#CCC(Cl)C=CN | -6.3 |
| N#CC=CC=CN + [H][H] (hydrogen) ⇌ N#CCCC=CN | -21.5 |
| NC(=O)C=CC=CC=O + BrBr (bromine) ⇌ NC(=O)C=CC(Br)C(Br)C=O | -18.1 |
| NC(=O)C=CC=CC=O + OO (hydrogen peroxide) ⇌ NC(=O)C=CC=CC(=O)O + O (water) | -87.1 |
| NC(=O)C=CC=CC=O + C=CC=C (1,3-butadiene) ⇌ NC(=O)C1CC=CCC1C=CC=O | -35.0 |
| NC(=O)C=CC=CC=O + O (water) ⇌ NC(=O)CC(O)C=CC=O | -7.9 |
| NC(=O)C=CC=CC=O + Cl (hydrogen chloride) ⇌ NC(=O)C(Cl)CC=CC=O | -8.6 |
| NC(=O)C=CC=CC=O + [H][H] (hydrogen) ⇌ NC(=O)C=CCCC=O | -22.2 |
| NC(=O)C=CC=CC=O + C (methane) ⇌ C=O (formaldehyde) + CC=CC=CC(N)=O | 11.6 |
| NC(=O)C=CC=CC=O + O (water) ⇌ N (ammonia) + O=CC=CC=CC(=O)O | 1.0 |
| NC=CC=CB(O)O + Cl (hydrogen chloride) ⇌ NC=CCC(Cl)B(O)O | -7.7 |
| NC=CC=CB(O)O + C (methane) ⇌ C=CN + CC=CB(O)O | 9.7 |
| NC=CC=CB(O)O + Br (hydrogen bromide) ⇌ NC=CCC(Br)B(O)O | -10.0 |
| NC=CC=CB(O)O + Cl (hydrogen chloride) ⇌ NC(Cl)CC=CB(O)O | -9.5 |
| NC=CC=CB(O)O + C=CC=C (1,3-butadiene) ⇌ NC=CC1CC=CCC1B(O)O | -29.2 |
| NC=CC=CB(O)O + C=C (ethylene) ⇌ NC1C=CC(B(O)O)CC1 | -30.5 |
| NC=CC=CB(O)O + O (water) ⇌ NCC(O)C=CB(O)O | -0.9 |
| NC=CC=CC(F)(F)F + BrBr (bromine) ⇌ NC(Br)C(Br)C=CC(F)(F)F | -21.1 |
| NC=CC=CC(F)(F)F + Cl (hydrogen chloride) ⇌ NC=CC(Cl)CC(F)(F)F | -10.5 |
| NC=CC=CC(F)(F)F + O (water) ⇌ NC=CCC(O)C(F)(F)F | -5.9 |
| NC=CC=CC(F)(F)F + O (water) ⇌ NC=CC(O)CC(F)(F)F | -6.8 |
| NC=CC=CC(F)(F)F + [H][H] (hydrogen) ⇌ NCCC=CC(F)(F)F | -18.3 |
| NC=CC=CC(F)(F)F + Br (hydrogen bromide) ⇌ NC=CC(Br)CC(F)(F)F | -12.9 |
| NC=CC=CC(F)(F)F + C=CC=C (1,3-butadiene) ⇌ NC=CC1CC=CCC1C(F)(F)F | -35.3 |
| NC=CC=CC(F)(F)F + BrBr (bromine) ⇌ NC=CC(Br)C(Br)C(F)(F)F | -17.2 |
| NC=CC=CCCl + Cl (hydrogen chloride) ⇌ NC=CC(Cl)CCCl | -11.8 |
| NC=CC=CCCl + O (water) ⇌ NC(O)CC=CCCl | -7.2 |
| NC=CC=CCCl + O (water) ⇌ NCC(O)C=CCCl | -2.3 |
| NC=CC=CCCl + Cl (hydrogen chloride) ⇌ NCC(Cl)C=CCCl | -5.6 |
| NC=CC=CCCl + C=C (ethylene) ⇌ NC1C=CC(CCl)CC1 | -34.8 |
| NC=CC=CCCl + Br (hydrogen bromide) ⇌ NCC(Br)C=CCCl | -8.0 |
| NC=CC=CCCl + C=CC=C (1,3-butadiene) ⇌ NC=CC1CC=CCC1CCl | -36.8 |
| NC=CC=CCCl + O (water) ⇌ NC=CC=CCO + Cl (hydrogen chloride) | 6.2 |
| NC=CC=CCO + Br (hydrogen bromide) ⇌ NC=CCC(Br)CO | -13.9 |
| NC=CC=CCO + [H][H] (hydrogen) ⇌ NCCC=CCO | -20.3 |
| NC=CC=CCO ⇌ NC=CC=CC=O + [H][H] (hydrogen) | 11.3 |
| NC=CC=CCO + Cl (hydrogen chloride) ⇌ NCC(Cl)C=CCO | -6.3 |
| NC=CC=CCO + ClCl (chlorine) ⇌ NC=CC=CC(O)Cl + Cl (hydrogen chloride) | -33.6 |
| NC=CC=CCO + C (methane) ⇌ C=CC=CN + CCO (ethanol) | 4.7 |
| NC=CC=CCO + BrBr (bromine) ⇌ NC(Br)C(Br)C=CCO | -23.9 |
| NC=CC=CCO + C=C (ethylene) ⇌ NC1C=CC(CO)CC1 | -35.1 |
| NC=CC=CCl + BrBr (bromine) ⇌ NC(Br)C(Br)C=CCl | -22.6 |
| NC=CC=CCl + C=C (ethylene) ⇌ NC1C=CC(Cl)CC1 | -35.9 |
| NC=CC=CCl + C (methane) ⇌ C=CN + CC=CCl | 8.9 |
| NC=CC=CCl + Cl (hydrogen chloride) ⇌ NC=CC(Cl)CCl | -10.4 |
| NC=CC=CCl + Br (hydrogen bromide) ⇌ NC(Br)CC=CCl | -12.8 |
| NC=CC=CCl + O (water) ⇌ NC(O)CC=CCl | -6.8 |
| NC=CC=CCl + [H][H] (hydrogen) ⇌ NCCC=CCl | -18.9 |
| NC=CC=CF + C (methane) ⇌ C=CN + CC=CF | 8.0 |
| NC=CC=CF + [H][H] (hydrogen) ⇌ NC=CCCF | -25.2 |
| NC=CC=CF + Br (hydrogen bromide) ⇌ NC(Br)CC=CF | -12.9 |
| NC=CC=CF + C=CC=C (1,3-butadiene) ⇌ NC1CC=CCC1C=CF | -32.1 |
| NC=CC=CF + BrBr (bromine) ⇌ NC(Br)C(Br)C=CF | -23.3 |
| NC=CC=CF + [H][H] (hydrogen) ⇌ NCCC=CF | -19.7 |
| NC=CC=CF + BrBr (bromine) ⇌ NC=CC(Br)C(F)Br | -24.1 |
| NC=CC=CF + Cl (hydrogen chloride) ⇌ NCC(Cl)C=CF | -5.8 |
| O=CC=CC=CC1CO1 + C#N (hydrogen cyanide) ⇌ N#CC(O)C=CC=CC1CO1 | -8.6 |
| O=CC=CC=CC1CO1 + [H][H] (hydrogen) ⇌ O=CC=CCCC1CO1 | -23.9 |
| O=CC=CC=CC1CO1 + C=CC=C (1,3-butadiene) ⇌ O=CC=CC1CC=CCC1C1CO1 | -35.2 |
| O=CC=CC=CC1CO1 + BrBr (bromine) ⇌ O=CC=CC(Br)C(Br)C1CO1 | -21.4 |
| O=CC=CC=CC1CO1 + C=CC=C (1,3-butadiene) ⇌ O=CC1CC=CCC1C=CC1CO1 | -31.5 |
| O=CC=CC=CC1CO1 + C (methane) ⇌ C=CC1CO1 (vinyloxirane) + CC=CC=O | 8.5 |
| O=CC=CC=CC1CO1 + ClCl (chlorine) ⇌ O=CC=CC=CC1OC1Cl + Cl (hydrogen chloride) | -30.2 |
| O=CC=CC=CC1CO1 + OO (hydrogen peroxide) ⇌ O=C(O)C=CC=CC1CO1 + O (water) | -86.8 |